Computed bond lengths and angles (isolated molecules, atoms numbered as in the SMILES, hydrogens last):

**CP(C)/C=C/C=C\C=C\N**

{"bond": "C1-P2", "length_angstrom": 1.840}
{"bond": "P2-C3", "length_angstrom": 1.841}
{"bond": "P2-C4", "length_angstrom": 1.808}
{"bond": "C4=C5", "length_angstrom": 1.346}
{"bond": "C5-C6", "length_angstrom": 1.447}
{"bond": "C6=C7", "length_angstrom": 1.352}
{"bond": "C7-C8", "length_angstrom": 1.443}
{"bond": "C8=C9", "length_angstrom": 1.346}
{"bond": "C9-N10", "length_angstrom": 1.383}

{"angle": "C1-P2-C3", "value_degrees": 98.1}
{"angle": "C1-P2-C4", "value_degrees": 99.6}
{"angle": "C3-P2-C4", "value_degrees": 99.1}
{"angle": "P2-C4-C5", "value_degrees": 122.0}
{"angle": "C4-C5-C6", "value_degrees": 124.0}
{"angle": "C5-C6-C7", "value_degrees": 125.4}
{"angle": "C6-C7-C8", "value_degrees": 127.0}
{"angle": "C7-C8-C9", "value_degrees": 121.5}
{"angle": "C8-C9-N10", "value_degrees": 125.6}

**CC(C)(C)[C@@H]1CC[C@@]1(Cl)[N+](=O)[O-]**

{"bond": "C1-C2", "length_angstrom": 1.528}
{"bond": "C2-C3", "length_angstrom": 1.529}
{"bond": "C2-C4", "length_angstrom": 1.532}
{"bond": "C2-C5", "length_angstrom": 1.534}
{"bond": "C5-C6", "length_angstrom": 1.550}
{"bond": "C6-C7", "length_angstrom": 1.543}
{"bond": "C7-C8", "length_angstrom": 1.531}
{"bond": "C8-Cl9", "length_angstrom": 1.766}
{"bond": "C8-N10", "length_angstrom": 1.513}
{"bond": "N10=O11", "length_angstrom": 1.218}
{"bond": "N10-O12", "length_angstrom": 1.219}
{"bond": "C8-C5", "length_angstrom": 1.546}

{"angle": "C1-C2-C3", "value_degrees": 109.7}
{"angle": "C1-C2-C4", "value_degrees": 109.0}
{"angle": "C1-C2-C5", "value_degrees": 110.6}
{"angle": "C3-C2-C4", "value_degrees": 107.8}
{"angle": "C3-C2-C5", "value_degrees": 113.5}
{"angle": "C4-C2-C5", "value_degrees": 106.1}
{"angle": "C2-C5-C6", "value_degrees": 121.3}
{"angle": "C2-C5-C8", "value_degrees": 126.5}
{"angle": "C6-C5-C8", "value_degrees": 87.2}
{"angle": "C5-C6-C7", "value_degrees": 89.0}
{"angle": "C6-C7-C8", "value_degrees": 88.0}
{"angle": "C7-C8-Cl9", "value_degrees": 113.1}
{"angle": "C7-C8-N10", "value_degrees": 113.9}
{"angle": "C7-C8-C5", "value_degrees": 89.6}